# Isomers, computed (gas phase, 298.15 K, ±0.9 kJ/mol)

## C9H15N

isomer                           ΔH relative to the lowest isomer listed (kJ/mol)
C#C[C@@H]1C[C@H](N)[C@@]1(C)CC   0.0
C#C[C@@H]1C[C@@H](N)[C@]1(C)CC   3.7
C#C[C@@H]1C[C@@H](N)[C@@]1(C)CC  5.9
C#C[C@@H]1C[C@H](N)[C@]1(C)CC    6.0

## C12H24N3OP

isomer                                   ΔH relative to the lowest isomer listed (kJ/mol)
CP(C)[C@@H](NN)C(C)(C)[C@]1(C#N)CCCOC1   0.0
CP(C)[C@@H](NN)C(C)(C)[C@@]1(C#N)CCCOC1  1.3

## C12H14O3

isomer                   ΔH relative to the lowest isomer listed (kJ/mol)
CC/C=C/C(=O)OCOc1ccccc1  0.0
CC/C=C\C(=O)OCOc1ccccc1  8.3

## C9H11FO2

isomer                          ΔH relative to the lowest isomer listed (kJ/mol)
CC(=O)O[C@H]1C=C[C@H](CF)C=C1   0.0
CC(=O)O[C@H]1C=C[C@@H](CF)C=C1  0.5

## C10H20NOP

isomer                               ΔH relative to the lowest isomer listed (kJ/mol)
C[C@@H]1OC[C@@]2(P(C)C)CCCN[C@@H]12  0.0
C[C@@H]1OC[C@]2(P(C)C)CCCN[C@H]12    6.7
C[C@@H]1OC[C@]2(P(C)C)CCCN[C@@H]12   14.1
C[C@@H]1OC[C@@]2(P(C)C)CCCN[C@H]12   26.4

## C9H14O2S

isomer                 ΔH relative to the lowest isomer listed (kJ/mol)
C=C(CO/C=C\SC)CC(C)=O  0.0
C=C(CO/C=C/SC)CC(C)=O  6.1

## C8H9ClS

isomer                   ΔH relative to the lowest isomer listed (kJ/mol)
C#CC[C@@H](C=C)S/C=C\Cl  0.0
C#CC[C@@H](C=C)S/C=C/Cl  2.8

## C15H17N3OS

isomer                                                ΔH relative to the lowest isomer listed (kJ/mol)
N#C[C@@H]1CC[C@@H](C(=O)c2cccnn2)[C@@H]2SCCC[C@@H]21  0.0
N#C[C@@H]1CC[C@@H](C(=O)c2cccnn2)[C@@H]2SCCC[C@H]21   0.1
N#C[C@@H]1CC[C@@H](C(=O)c2cccnn2)[C@H]2SCCC[C@@H]21   7.8
N#C[C@@H]1CC[C@H](C(=O)c2cccnn2)[C@@H]2SCCC[C@@H]21   16.1